One bond to hydrogen stretched or pressed, calculated positions (Å) and forces (eV/Å, ±0.009). Atoms in the order of the SMILES, hydrogens last

molecule,bond,relaxed length (Å),length (Å),"force on H, away from its neighbour (eV/Å)",energy above the relaxed shape (eV)
CC(C)c1cc(O)n[nH]1,C1–H11,1.09,1.42,-4.48,0.99
CO/C(CCC#N)=N\CC(C)(C)C,C12–H26,1.09,1.41,-4.42,0.98
OCCOCOc1ccccc1,O1–H13,0.97,0.85,8.80,0.44

**CC(C)c1cc(O)n[nH]1**

19
positions, forces
C -1.27 1.54 -0.83 0.37 -1.73 -3.05
C -1.04 0.55 0.31 0.02 -0.20 -0.39
C -2.06 -0.58 0.27 0.00 0.00 0.04
C 0.36 0.01 0.28 0.04 -0.02 0.01
C 1.03 -0.74 -0.67 -0.02 0.00 0.00
C 2.31 -0.92 -0.11 -0.01 -0.01 0.00
O 3.32 -1.60 -0.69 0.03 0.00 0.02
N 2.44 -0.35 1.07 -0.02 0.02 0.02
N 1.23 0.21 1.29 0.02 0.00 0.00
H -2.27 1.96 -0.77 -0.03 -0.14 -0.27
H -1.14 0.88 -2.08 -0.44 2.10 3.93
H -0.55 2.35 -0.80 0.06 -0.13 -0.27
H -1.16 1.08 1.26 -0.03 0.08 -0.03
H -1.91 -1.29 1.08 -0.01 0.01 0.01
H -1.98 -1.13 -0.67 0.02 0.02 0.00
H -3.08 -0.19 0.34 0.00 0.00 0.00
H 0.66 -1.10 -1.61 0.00 0.01 -0.01
H 4.06 -1.56 -0.08 -0.02 0.00 -0.02
H 1.07 0.72 2.14 0.01 0.00 0.00

**CO/C(CCC#N)=N\CC(C)(C)C**

31
positions, forces
C 0.00 0.73 3.69 0.00 0.01 0.02
O 0.40 0.33 2.38 0.01 0.00 0.00
C -0.27 0.82 1.30 0.01 0.01 0.01
C -1.31 1.89 1.53 -0.03 0.00 -0.01
C -2.05 2.23 0.24 0.00 0.00 0.01
C -2.91 1.14 -0.21 0.00 0.01 0.00
N -3.61 0.28 -0.54 0.00 -0.01 0.00
N 0.00 0.42 0.14 -0.01 0.00 -0.01
C 1.02 -0.60 -0.04 -0.10 -0.02 0.08
C 1.00 -1.17 -1.45 0.03 -0.18 -0.43
C 1.25 -0.06 -2.47 0.06 0.02 -0.02
C -0.36 -1.82 -1.73 0.01 -1.25 -3.21
C 2.10 -2.22 -1.56 0.02 0.01 -0.01
H -1.01 0.40 3.92 0.00 0.00 0.00
H 0.08 1.80 3.83 0.00 -0.01 -0.01
H 0.69 0.23 4.37 0.01 0.00 0.00
H -0.83 2.79 1.91 0.01 -0.01 0.00
H -2.02 1.56 2.29 0.01 0.00 -0.01
H -2.68 3.11 0.40 0.01 -0.01 0.00
H -1.34 2.46 -0.55 0.00 0.00 0.00
H 2.00 -0.16 0.17 -0.01 -0.03 -0.03
H 0.87 -1.41 0.69 0.01 0.01 0.00
H 0.48 0.71 -2.40 -0.01 0.01 0.00
H 2.22 0.42 -2.29 -0.02 0.00 0.01
H 1.25 -0.46 -3.48 -0.01 -0.01 0.04
H -0.40 -2.35 -3.04 0.10 1.65 4.10
H -0.54 -2.64 -1.02 0.00 -0.15 -0.26
H -1.17 -1.10 -1.62 -0.03 -0.09 -0.30
H 1.94 -3.02 -0.84 0.00 -0.01 0.01
H 2.12 -2.65 -2.55 -0.02 0.02 0.02
H 3.08 -1.77 -1.36 0.00 0.00 0.01

**OCCOCOc1ccccc1**

24
positions, forces
O 0.31 0.30 -2.88 2.21 5.55 -6.28
C 0.85 1.46 -2.29 0.02 0.12 -0.12
C 2.15 1.23 -1.54 0.02 -0.02 0.03
O 1.99 0.67 -0.23 0.02 0.06 -0.02
C 1.75 -0.69 -0.18 -0.10 -0.08 0.05
O 0.41 -1.05 -0.43 0.02 0.05 -0.01
C -0.52 -0.80 0.55 0.06 -0.02 -0.07
C -0.27 0.00 1.67 0.02 0.02 0.01
C -1.28 0.18 2.61 0.00 -0.03 -0.03
C -2.53 -0.41 2.44 -0.03 0.00 0.02
C -2.77 -1.19 1.31 0.02 0.01 -0.01
C -1.77 -1.39 0.37 -0.02 0.00 0.03
H 0.10 -0.23 -2.25 -2.23 -5.61 6.40
H 0.13 1.94 -1.61 -0.02 -0.03 -0.01
H 1.05 2.15 -3.10 0.00 -0.02 0.04
H 2.64 2.18 -1.37 -0.02 -0.01 -0.01
H 2.80 0.59 -2.14 0.01 0.00 -0.01
H 2.03 -1.02 0.82 0.02 0.01 -0.01
H 2.32 -1.22 -0.94 0.01 -0.01 -0.02
H 0.68 0.50 1.79 -0.01 -0.01 0.00
H -1.09 0.79 3.47 0.00 0.02 0.03
H -3.30 -0.26 3.17 0.01 0.00 -0.01
H -3.73 -1.65 1.17 0.00 0.00 0.00
H -1.93 -2.00 -0.51 0.00 0.00 -0.01